## Electron affinities of radicals, computed (gas phase, 298.15 K, machine-learned potential, ±2 kJ/mol)

| radical | anion | electron affinity (kJ/mol) |
| --- | --- | --- |
| [NH]CCOC(=O)NCBr | [NH-]CCOC(=O)NCBr | 108 |
| [NH]CCOC(=O)NCC(F)(F)F | [NH-]CCOC(=O)NCC(F)(F)F | 110 |
| [NH]CCOC(=O)NCC(=O)O | [NH-]CCOC(=O)NCC(=O)O | 126 |
| [NH]CCNC(=O)OCC1CC1 | [NH-]CCNC(=O)OCC1CC1 | 131 |
| NC(=O)[CH]OC(=O)NCC1CC1 | NC(=O)[CH-]OC(=O)NCC1CC1 | 139 |
| NCCNC(=O)O[CH]C(N)=O | NCCNC(=O)O[CH-]C(N)=O | 148 |
| NC(=O)[CH]OC(=O)NCC=O | NC(=O)[CH-]OC(=O)NCC=O | 153 |
| NC(=O)[CH]OC(=O)NCS | NC(=O)[CH-]OC(=O)NCS | 154 |
| NCCOC(=O)N[CH]C(=O)O | NCCOC(=O)N[CH-]C(=O)O | 177 |
| NC(=O)[CH]OC(=O)NC[N+](=O)[O-] | NC(=O)[CH-]OC(=O)NC[N+](=O)[O-] | 182 |
| NC(=O)COC(=O)N[CH]C=O | NC(=O)COC(=O)N[CH-]C=O | 238 |
| NC(=O)COC(=O)NC[S] | NC(=O)COC(=O)NC[S-] | 269 |
| NCC[N]C(=O)OCC1CC1 | NCC[N-]C(=O)OCC1CC1 | 272 |
| NC(=O)COC(=O)[N]CC1CC1 | NC(=O)COC(=O)[N-]CC1CC1 | 307 |
| [NH]C(=O)COC(=O)NCC1CC1 | [NH-]C(=O)COC(=O)NCC1CC1 | 307 |
| NCC[N]C(=O)OCC(F)(F)F | NCC[N-]C(=O)OCC(F)(F)F | 310 |
| NCC[N]C(=O)OCC(N)=O | NCC[N-]C(=O)OCC(N)=O | 317 |
| NCCOC(=O)[N]CC(F)(F)F | NCCOC(=O)[N-]CC(F)(F)F | 319 |
| [NH]C(=O)COC(=O)NCCN | [NH-]C(=O)COC(=O)NCCN | 320 |
| NCC[N]C(=O)OCCl | NCC[N-]C(=O)OCCl | 323 |
| NCC[N]C(=O)OCBr | NCC[N-]C(=O)OCBr | 328 |
| [NH]C(=O)COC(=O)NCC=O | [NH-]C(=O)COC(=O)NCC=O | 332 |
| [NH]C(=O)COC(=O)NC[N+](=O)[O-] | [NH-]C(=O)COC(=O)NC[N+](=O)[O-] | 333 |
| NC(=O)COC(=O)[N]CC=O | NC(=O)COC(=O)[N-]CC=O | 339 |
| NC(=O)COC(=O)[N]CS | NC(=O)COC(=O)[N-]CS | 343 |
| [NH]C(=O)COC(=O)NCS | [NH-]C(=O)COC(=O)NCS | 349 |
| NCCOC(=O)[N]CC(=O)O | NCCOC(=O)[N-]CC(=O)O | 361 |
| NC(=O)COC(=O)[N]C[N+](=O)[O-] | NC(=O)COC(=O)[N-]C[N+](=O)[O-] | 385 |
| NCCOC(=O)NCC([O])=O | NCCOC(=O)NCC(=O)[O-] | 394 |